Distorted molecules, computed positions (Å) and forces (kcal/mol/Å, ±0.2). Atoms in the order of the SMILES, hydrogens last

# C=C(/C=C/OC(F)(F)F)c1ccncc1

Energy above the relaxed shape: 58.2 kcal/mol

atom x y z Fx Fy Fz
C1 0.297 2.490 1.381 20.2 91.2 28.6
C2 0.262 1.448 0.637 -24.1 -74.5 -13.9
C3 0.575 1.536 -0.729 -38.6 -148.6 -57.2
C4 0.360 0.370 -1.531 110.5 320.8 -43.3
O5 0.809 0.547 -2.845 -39.1 -24.9 13.8
C6 0.634 -0.594 -3.601 70.4 132.2 -69.7
F7 1.067 -0.178 -4.842 -14.8 -4.2 5.2
F8 -0.524 -1.034 -3.730 -81.3 -29.6 8.1
F9 1.460 -1.454 -3.251 52.5 -91.5 41.4
C10 -0.229 0.116 1.202 27.3 8.5 13.7
C11 0.667 -0.794 1.779 4.7 15.7 -29.4
C12 0.218 -2.012 2.261 -56.3 -8.7 5.1
N13 -1.095 -2.406 2.324 -9.3 78.2 -39.4
C14 -2.003 -1.397 1.775 127.3 -48.8 37.0
C15 -1.577 -0.203 1.265 -14.2 13.0 -13.5
H16 0.091 2.435 2.403 -9.2 1.5 33.2
H17 0.622 3.473 0.984 -6.3 -17.7 6.4
H18 0.865 2.375 -1.235 19.0 49.0 -18.8
H19 0.107 -0.455 -1.264 -71.6 -224.9 73.7
H20 1.732 -0.588 1.677 -4.6 -2.5 7.8
H21 0.894 -2.732 2.641 15.6 -12.4 7.4
H22 -2.960 -1.683 1.832 -79.0 -19.0 2.4
H23 -2.304 0.500 0.867 0.9 -2.7 1.4

# C=C/C=N\[S@](C)=O

Energy above the relaxed shape: 10.4 kcal/mol

atom x y z Fx Fy Fz
C1 -0.891 -2.695 -0.709 0.0 1.0 2.0
C2 -0.686 -1.504 -0.135 -2.3 -12.9 -0.1
C3 -0.453 -0.342 -0.990 -27.1 -173.1 -42.0
N4 -0.278 0.791 -0.715 33.7 210.1 60.5
S5 -0.319 1.494 0.880 -2.9 -16.8 -14.9
C6 1.233 2.374 0.700 0.0 -4.3 -5.3
O7 -0.090 0.496 1.940 0.5 3.2 3.6
H8 -0.874 -2.805 -1.787 -0.1 0.3 0.4
H9 -1.081 -3.581 -0.122 0.2 -0.1 -0.2
H10 -0.690 -1.375 0.935 -0.2 0.1 0.3
H11 -0.455 -0.557 -2.059 -0.6 -7.9 -4.4
H12 2.016 1.637 0.528 0.2 0.8 0.1
H13 1.399 2.896 1.638 -1.4 -0.5 0.2
H14 1.157 3.071 -0.129 0.2 0.1 -0.2

# Fc1cccc(/C=C\c2ccncc2)c1

Energy above the relaxed shape: 196.5 kcal/mol

atom x y z Fx Fy Fz
F1 4.403 -1.450 0.815 46.2 -17.8 -16.7
C2 3.194 -1.458 0.318 -74.2 72.1 18.3
C3 2.828 -1.689 -1.134 -33.9 72.9 259.4
C4 1.570 -1.685 -1.362 -162.0 -13.8 -65.6
C5 0.485 -1.301 -0.329 17.4 -72.1 -238.6
C6 0.965 -1.032 0.802 -69.6 83.5 209.2
C7 -0.172 -0.653 1.859 -32.4 80.9 -111.4
C8 -1.266 0.250 1.619 68.8 -54.8 32.6
C9 -1.707 1.064 0.420 552.3 -27.2 149.5
C10 -0.581 1.652 -0.386 -143.0 -47.9 66.8
C11 -0.993 2.332 -1.408 10.9 110.9 -112.2
N12 -2.250 2.602 -1.806 -86.0 -103.1 84.5
C13 -3.200 1.717 -0.969 65.5 103.7 -98.3
C14 -2.804 0.973 0.115 -496.4 -15.5 -105.2
C15 2.261 -0.887 1.301 15.6 -87.8 -228.9
H16 3.488 -1.999 -1.672 170.3 -77.3 -148.7
H17 1.330 -2.105 -2.467 -3.8 30.8 61.0
H18 -0.536 -1.363 -0.806 25.2 6.2 36.4
H19 -0.045 -1.092 2.767 -1.6 -24.0 59.6
H20 -1.919 0.280 2.487 -5.5 5.6 -2.9
H21 0.359 1.494 -0.167 103.7 -15.0 32.1
H22 -0.319 2.996 -2.042 -3.9 -30.4 20.6
H23 -4.167 1.965 -1.261 -37.9 -4.3 -6.5
H24 -3.666 0.527 0.761 40.8 11.0 -27.7
H25 2.577 -0.894 2.208 33.5 13.6 132.8

# FC(F)(F)c1ccc([SiH2]CCl)cc1

Energy above the relaxed shape: 25.2 kcal/mol

atom x y z Fx Fy Fz
F1 2.695 -3.081 1.239 17.8 -3.5 6.8
C2 2.395 -2.636 0.036 -36.5 6.3 -27.4
F3 1.886 -3.706 -0.652 2.1 20.1 13.1
F4 3.487 -2.280 -0.653 0.2 0.3 17.0
C5 1.385 -1.467 0.173 77.1 -5.2 -21.8
C6 0.084 -1.718 0.121 -93.5 -49.7 8.3
C7 -0.861 -0.700 0.325 0.4 -10.7 -29.7
C8 -0.423 0.603 0.331 -50.5 5.3 27.8
Si9 -1.653 1.976 0.559 50.5 46.0 1.7
C10 -2.343 2.500 -1.100 88.9 -21.2 -4.6
Cl11 -3.254 1.195 -1.659 -40.0 -53.4 -24.6
C12 0.907 0.821 0.406 74.8 90.6 -3.9
C13 1.850 -0.141 0.268 33.3 -55.2 4.3
H14 -0.322 -2.751 -0.043 16.3 23.9 6.5
H15 -1.929 -0.874 0.268 3.1 -9.4 2.8
H16 -2.674 1.670 1.486 -25.0 -11.8 13.6
H17 -0.886 3.193 1.208 -13.6 -23.6 -15.6
H18 -1.535 2.667 -1.871 -18.1 5.5 24.0
H19 -2.960 3.291 -1.002 -41.0 65.8 2.3
H20 1.341 1.879 0.512 -23.3 -33.7 -4.3
H21 2.954 -0.037 0.243 -23.0 13.4 3.6

# [N-]=[N+]=NC/C=C/CC(N)=O

Energy above the relaxed shape: 121.9 kcal/mol

atom x y z Fx Fy Fz
N1 0.931 -0.612 3.015 54.7 15.4 18.5
N2 -0.044 -1.050 2.718 -62.7 -15.6 -16.3
N3 -1.183 -1.505 2.437 135.6 -72.9 141.1
C4 -1.778 -0.897 1.462 -180.6 142.1 -8.0
C5 -1.136 -0.707 0.255 10.2 -40.3 -29.3
C6 -0.728 0.238 -0.475 2.8 223.3 49.9
C7 0.122 0.531 -1.598 165.8 -273.6 104.0
C8 1.420 1.244 -1.422 -77.0 -14.3 40.4
N9 2.467 0.486 -1.161 -31.1 -62.6 -34.2
O10 1.224 2.412 -1.221 39.0 50.0 -3.1
H11 -2.633 -1.574 1.447 -19.6 18.1 -30.5
H12 -2.207 0.259 1.811 17.5 -61.2 -14.6
H13 -1.047 -1.572 -0.222 26.4 -100.5 -43.4
H14 -1.021 1.420 -0.061 14.6 -69.5 -11.2
H15 0.318 -0.634 -2.084 -3.1 61.8 20.0
H16 -0.385 0.894 -2.218 -164.8 139.8 -216.0
H17 3.264 0.826 -0.828 86.5 49.7 34.6
H18 2.514 -0.504 -1.357 -14.2 10.3 -2.0

# O=C(O)Cc1ncccc1C(=O)O

Energy above the relaxed shape: 92.1 kcal/mol

atom x y z Fx Fy Fz
O1 0.526 -1.874 1.515 -46.6 -50.7 -145.6
C2 0.114 -2.448 0.121 111.7 151.2 368.4
O3 0.446 -3.588 0.077 16.0 -178.2 -91.9
C4 -0.516 -1.571 -0.648 -67.0 43.9 -116.9
C5 -0.725 -0.122 -0.319 6.4 2.7 18.6
N6 -2.003 0.240 -0.178 3.7 -6.6 -3.1
C7 -2.278 1.505 0.143 0.4 1.4 -0.2
C8 -1.307 2.472 0.356 -1.7 -0.9 0.0
C9 0.020 2.103 0.211 0.6 -1.7 -1.6
C10 0.327 0.792 -0.141 0.8 -1.0 -1.3
C11 1.741 0.389 -0.336 0.9 -2.8 1.8
O12 2.118 -0.643 -0.833 -1.4 1.3 -2.7
O13 2.606 1.331 0.088 -1.2 -0.3 -0.3
H14 0.896 -4.004 0.822 -2.8 27.0 11.9
H15 -1.496 -2.029 -0.773 -11.6 5.5 -14.4
H16 0.048 -1.705 -1.567 -9.0 10.5 -23.2
H17 -3.328 1.749 0.238 0.3 -0.4 0.0
H18 -1.584 3.480 0.625 0.0 -0.2 0.1
H19 0.816 2.815 0.364 0.1 -0.4 -0.1
H20 3.485 0.975 -0.086 0.5 -0.3 0.3